## Reaction energies (computed, gas phase, 298.15 K, ±0.016 to 0.04 eV)

reaction: type; heat of reaction (eV)
CCCCCCCC(=O)OC + chlorine (ClCl) ⇌ CCC(Cl)CCCCC(=O)OC + hydrogen chloride (Cl): chlorination of a saturated carbon; -1.400
CCCCCCCC(=O)OC + chlorine (ClCl) ⇌ COC(=O)CCCCCC(C)Cl + hydrogen chloride (Cl): chlorination of a saturated carbon; -1.367
CCCCCCCC(=O)OC + water (O) ⇌ CCCCCCCC(=O)O + methanol (CO): hydrolysis of the C(=O)-O bond; 0.236
CCCCCCCC(=O)OC + methane (C) ⇌ butane (CCCC) + CCCCC(=O)OC: exchange of groups with methane; 0.120
CC#CCC(=O)Cl + chlorine (ClCl) ⇌ CC#CC(Cl)C(=O)Cl + hydrogen chloride (Cl): chlorination of a saturated carbon; -0.959
CC#CCC(=O)Cl + methane (C) ⇌ CC#CC + acetyl chloride (CC(=O)Cl): exchange of groups with methane; -0.027
CC#CCC(=O)Cl + hydrogen ([H][H]) ⇌ CC=CCC(=O)Cl: hydrogenation of the C#C bond to C=C; -1.763
CC#CCC(=O)Cl + water (O) ⇌ CC#CCC(=O)O + hydrogen chloride (Cl): hydrolysis of the acyl chloride; -0.400
OCCS + methane (C) ⇌ ethanol (CCO) + methanethiol (CS): exchange of groups with methane; 0.214
OCCS ⇌ O=CCS + hydrogen ([H][H]): loss of hydrogen from the alcohol; 0.828
OCCS + methane (C) ⇌ CCS + methanol (CO): exchange of groups with methane; 0.307
OCCS + chlorine (ClCl) ⇌ OCC(S)Cl + hydrogen chloride (Cl): chlorination of a saturated carbon; -1.232
O=C1CC(Br)C(=O)O1 + hydrogen chloride (Cl) ⇌ O=C1CC(Cl)C(=O)O1 + hydrogen bromide (Br): exchange of bromine for chlorine; 0.111
O=C1CC(Br)C(=O)O1 + chlorine (ClCl) ⇌ O=C1CC(Cl)(Br)C(=O)O1 + hydrogen chloride (Cl): chlorination of a saturated carbon; -1.001
O=C1CC(Br)C(=O)O1 + chlorine (ClCl) ⇌ O=C1OC(=O)C(Br)C1Cl + hydrogen chloride (Cl): chlorination of a saturated carbon; -1.009
O=C1CC(Br)C(=O)O1 ⇌ O=C1C=CC(=O)O1 + hydrogen bromide (Br): loss of hydrogen bromide; 0.479
O=C1CC(c2ccc([N+](=O)[O-])cc2)CO1 + nitric acid (O[N+](=O)[O-]) ⇌ O=C1CC(c2ccc([N+](=O)[O-])cc2[N+](=O)[O-])CO1 + water (O): nitration of the aromatic ring with nitric acid; -1.086
O=C1CC(c2ccc([N+](=O)[O-])cc2)CO1 + chlorine (ClCl) ⇌ O=C1CC(c2ccc([N+](=O)[O-])cc2)C(Cl)O1 + hydrogen chloride (Cl): chlorination of a saturated carbon; -1.341
O=C1CC(c2ccc([N+](=O)[O-])cc2)CO1 + chlorine (ClCl) ⇌ O=C1CC(c2ccc([N+](=O)[O-])c(Cl)c2)CO1 + hydrogen chloride (Cl): chlorination of the aromatic ring; -0.954
O=C1CC(c2ccc([N+](=O)[O-])cc2)CO1 + 3 hydrogen ([H][H]) ⇌ Nc1ccc(C2COC(=O)C2)cc1 + 2 water (O): reduction of the nitro group with hydrogen; -4.766
C[Si](C)(C)OC=CC(N)=O + water (O) ⇌ C[Si](C)(C)OCC(O)C(N)=O: addition of water to the C=C bond; -0.364
C[Si](C)(C)OC=CC(N)=O + hydrogen bromide (Br) ⇌ C[Si](C)(C)OCC(Br)C(N)=O: addition of hydrogen bromide to the C=C bond; -0.425
C[Si](C)(C)OC=CC(N)=O + hydrogen chloride (Cl) ⇌ C[Si](C)(C)OC(Cl)CC(N)=O: addition of hydrogen chloride to the C=C bond; -0.603
C[Si](C)(C)OC=CC(N)=O + hydrogen bromide (Br) ⇌ C[Si](C)(C)OC(Br)CC(N)=O: addition of hydrogen bromide to the C=C bond; -0.657
CN(C)CCc1cccc(CO)c1 + chlorine (ClCl) ⇌ CN(C)CCc1ccc(Cl)c(CO)c1 + hydrogen chloride (Cl): chlorination of the aromatic ring; -1.301
CN(C)CCc1cccc(CO)c1 ⇌ CN(C)CCc1cccc(C=O)c1 + hydrogen ([H][H]): loss of hydrogen from the alcohol; 0.589
CN(C)CCc1cccc(CO)c1 + nitric acid (O[N+](=O)[O-]) ⇌ CN(C)CCc1cc(CO)ccc1[N+](=O)[O-] + water (O): nitration of the aromatic ring with nitric acid; -1.266
CN(C)CCc1cccc(CO)c1 + methane (C) ⇌ methanol (CO) + Cc1cccc(CCN(C)C)c1: exchange of groups with methane; 0.204
COCc1ncns1 + chlorine (ClCl) ⇌ ClCOCc1ncns1 + hydrogen chloride (Cl): chlorination of a saturated carbon; -1.347
COCc1ncns1 + chlorine (ClCl) ⇌ COC(Cl)c1ncns1 + hydrogen chloride (Cl): chlorination of a saturated carbon; -1.325
COCc1ncns1 + nitric acid (O[N+](=O)[O-]) ⇌ COCc1nc([N+](=O)[O-])ns1 + water (O): nitration of the aromatic ring with nitric acid; -0.944